Computed reaction enthalpies from bond strengths (gas phase, 298.15 K, bond dissociation enthalpies in kJ/mol, ±2 kJ/mol):

CS(=O)(=O)c1c[nH]cn1 + chlorine, ClCl → CS(=O)(=O)c1nc[nH]c1Cl + hydrogen chloride, Cl
Broken: C-H in CS(=O)(=O)c1c[nH]cn1 513, Cl-Cl in chlorine, ClCl 242
Formed: C-Cl in CS(=O)(=O)c1nc[nH]c1Cl 429, H-Cl in hydrogen chloride, Cl 431
ΔH = 755 - 860 = -105 kJ/mol